**Reaction energies (calculated, gas phase, 298.15 K, machine-learned potential, ±0.6 kcal/mol)**

reaction	type	heat of reaction (kcal/mol)	Gibbs energy of reaction (kcal/mol)
NC(Br)C(=O)NCCO ⇌ NC(Br)C(=O)NCC=O + hydrogen ([H][H])	loss of hydrogen from the alcohol	18.4	9.9
NC(Br)C(=O)NCCO + chlorine (ClCl) ⇌ NC(Br)C(=O)NCC(O)Cl + hydrogen chloride (Cl)	chlorination of a saturated carbon	-33.6	-32.7
NC(Br)C(=O)NCCc1ccccc1 + ammonia (N) ⇌ NC(N)C(=O)NCCc1ccccc1 + hydrogen bromide (Br)	exchange of bromine for amino	2.5	3.4
NC(Br)C(=O)NCCc1ccccc1 + chlorine (ClCl) ⇌ NC(Br)C(=O)NCCc1cccc(Cl)c1 + hydrogen chloride (Cl)	chlorination of the aromatic ring	-27.4	-26.0
NC(Br)C(=O)NCF + methane (C) ⇌ CC(N)Br + O=CNCF	exchange of groups with methane	4.7	2.3
NC(Br)C(=O)NCF + chlorine (ClCl) ⇌ NC(Cl)(Br)C(=O)NCF + hydrogen chloride (Cl)	chlorination of a saturated carbon	-26.5	-25.9
NC(Br)C(=O)NCO + methane (C) ⇌ CC(N)Br + O=CNCO	exchange of groups with methane	5.4	3.7
NC(Br)C(=O)NCO + chlorine (ClCl) ⇌ NC(Br)C(=O)NC(O)Cl + hydrogen chloride (Cl)	chlorination of a saturated carbon	-29.1	-27.6